**Calculated proton affinities of CSc1nc2ccc(C(C)(C)C)cc2[nH]1 (gas phase, 298.15 K, ±0.6 kcal/mol)**

ion formed: atom; proton affinity (kcal/mol)
CSc1[nH]c2cc(C(C)(C)C)ccc2[nH+]1: N; 232.1
C[SH+]c1nc2ccc(C(C)(C)C)cc2[nH]1: S; 195.0